## Tautomers, computed (isolated molecules, 298.15 K, ±0.5 kcal/mol)

tautomer A: tautomer B; ΔH (A to B) (kcal/mol); ΔG (A to B) (kcal/mol)
- CS(=O)(=O)c1cc(CO)n[nH]1: CS(=O)(=O)c1cc(CO)[nH]n1; 0.0; 0.1
- CS(=O)(=O)c1cc(CO)[nH]n1: CS(=O)(=O)c1cc(CO)n[nH]1; 0.0; -0.1
- CS(=O)(=O)c1cc(=O)[nH][nH]1: CS(=O)(=O)c1cc(O)[nH]n1; -4.6; -4.9
- CS(=O)(=O)c1cc(O)n[nH]1: CS(=O)(=O)c1cc(O)[nH]n1; 3.9; 3.6
- CS(=O)(=O)C1=NNC(=O)C1: CS(=O)(=O)c1cc(O)[nH]n1; 1.5; 1.8
- CS(=O)(=O)C1=NN=C(O)C1: CS(=O)(=O)c1cc(O)[nH]n1; -11.3; -11.3
- CS(=O)(=O)c1cc(=S)[nH][nH]1: CS(=O)(=O)c1cc(S)[nH]n1; -13.4; -13.9
- CS(=O)(=O)c1cc(S)n[nH]1: CS(=O)(=O)c1cc(S)[nH]n1; 0.1; 0.3
- CS(=O)(=O)C1=NN=C(S)C1: CS(=O)(=O)c1cc(S)[nH]n1; -17.0; -16.9
- CS(=O)(=O)C1=NNC(=S)C1: CS(=O)(=O)c1cc(S)[nH]n1; -9.3; -9.4
- CSc1cc(C#N)n[nH]1: CSc1cc(C#N)[nH]n1; -0.3; -0.3
- C=C(O)C1C=C(SC)N=N1: CSc1cc(C(C)=O)n[nH]1; -41.9; -42.4
- CSC1=CC(C(C)=O)N=N1: CSc1cc(C(C)=O)n[nH]1; -29.8; -29.8
- C=C(O)c1cc(SC)[nH]n1: CSc1cc(C(C)=O)n[nH]1; -11.0; -12.0
- CSc1cc(C(C)=O)[nH]n1: CSc1cc(C(C)=O)n[nH]1; 1.3; 1.0